# Computed conformers (gas phase, atoms numbered as in the SMILES, hydrogens last, from a machine-learned potential, ±0.4 kJ/mol)

## CS(=O)(=O)C[C@@H](O)C(F)(F)F

conformer: shape | ΔE (kJ/mol)
1: C1-S2-C5-C6 -78°; S2-C5-C6-O7 72°; C5-C6-O7-H18 -174°; C5-C6-C8-F9 -56° | 0.00
2: C1-S2-C5-C6 -167°; S2-C5-C6-O7 75°; C5-C6-O7-H18 -56°; C5-C6-C8-F9 62°; hydrogen bond O7-H···O3 2.01 Å | 0.25
3: C1-S2-C5-C6 78°; S2-C5-C6-O7 71°; C5-C6-O7-H18 -56°; C5-C6-C8-F9 63°; hydrogen bond O7-H···O4 1.97 Å | 0.91
4: C1-S2-C5-C6 -89°; S2-C5-C6-O7 -55°; C5-C6-O7-H18 49°; C5-C6-C8-F9 45°; hydrogen bond O7-H···O4 1.93 Å | 4.46
5: C1-S2-C5-C6 155°; S2-C5-C6-O7 -61°; C5-C6-O7-H18 50°; C5-C6-C8-F9 -72°; hydrogen bond O7-H···O4 1.96 Å | 11.68

## Cc1ncoc1Cc1ccn(C(F)F)n1

1: O5-C6-C7-C8 74°; C6-C7-C8-C9 -55°; C10-N11-C12-F13 -53° | 0.00
2: O5-C6-C7-C8 74°; C6-C7-C8-C9 -56°; C10-N11-C12-F13 66° | 0.05
3: O5-C6-C7-C8 -69°; C6-C7-C8-C9 -48°; C10-N11-C12-F13 -66° | 0.31
4: O5-C6-C7-C8 143°; C6-C7-C8-C9 -56°; C10-N11-C12-F13 -52° | 1.66

## CC(C)(Cl)n1cnnc1[C@@H](CC#N)[C@@H]1Cc2nnsc2C1

1: C1-C2-N5-C6 -4°; N8-C9-C10-C11 -65°; C9-C10-C11-C12 -60°; C9-C10-C14-C15 175° | 0.00
2: C1-C2-N5-C6 -11°; N8-C9-C10-C11 -58°; C9-C10-C11-C12 -65°; C9-C10-C14-C15 55° | 1.51
3: C1-C2-N5-C6 122°; N8-C9-C10-C11 -76°; C9-C10-C11-C12 -163°; C9-C10-C14-C15 174° | 6.84
4: C1-C2-N5-C6 -120°; N8-C9-C10-C11 -55°; C9-C10-C11-C12 -64°; C9-C10-C14-C15 54° | 9.10
5: C1-C2-N5-C6 111°; N8-C9-C10-C11 -55°; C9-C10-C11-C12 -67°; C9-C10-C14-C15 55° | 13.54

## CN(CN)[C@@]12CCCC[C@H]1CCC2

1: C1-N2-C3-N4 79°; N2-C3-N4-H19 -68°; C1-N2-C5-C6 -158°; N2 on C5 axial; C13 on C5 equatorial; C11 on C10 equatorial | 0.00
2: C1-N2-C3-N4 75°; N2-C3-N4-H19 67°; C1-N2-C5-C6 -159°; N2 on C5 axial; C13 on C5 equatorial; C11 on C10 equatorial | 1.33
3: C1-N2-C3-N4 -72°; N2-C3-N4-H19 71°; C1-N2-C5-C6 57°; N2 on C5 axial; C13 on C5 equatorial; C11 on C10 equatorial | 1.56
4: C1-N2-C3-N4 -70°; N2-C3-N4-H19 -169°; C1-N2-C5-C6 -177°; N2 on C5 axial; C13 on C5 equatorial; C11 on C10 equatorial | 6.56
5: C1-N2-C3-N4 65°; N2-C3-N4-H19 -72°; C1-N2-C5-C6 45°; N2 on C5 axial; C13 on C5 equatorial; C11 on C10 equatorial | 7.97